**Isomers of C11H11N (computed, gas phase, 298.15 K, machine-learned potential, ±0.2 kcal/mol)**

isomer	enthalpy above the lowest of these (kcal/mol)
C#CC/N=C\Cc1ccccc1	2.9
C#CC/N=C/Cc1ccccc1	0.0